Calculated bonds broken and formed (isolated molecules, 298.15 K, bond dissociation enthalpies in kJ/mol, ±1.9 kJ/mol)

COCC(=O)C=CO + [H][H] (hydrogen) → COCC=O + C=CO (vinyl alcohol); broken C-C in COCC(=O)C=CO 450.5, H-H in [H][H] (hydrogen) 435.4; formed C-H in COCC=O 371.7, C-H in C=CO (vinyl alcohol) 473.3; ΔH 885.9 - 845.0 = 40.9 kJ/mol